**Electron affinities of radicals, calculated (isolated molecules, 298.15 K, from a machine-learned potential, ±0.5 kcal/mol)**

radical	anion	electron affinity (kcal/mol)
[NH]S(=O)(=O)c1nnns1	[NH-]S(=O)(=O)c1nnns1	99.5
[C]#CCC=CC=CC	[C-]#CCC=CC=CC	68.9